## Computed reaction enthalpies from bond strengths (isolated molecules, 298.15 K, bond dissociation enthalpies in kJ/mol, from a machine-learned potential, ±1.8 kJ/mol)

C=C(C)PC + Cl → C=C(C)PCCl + [H][H]: ΔH 73.1 kJ/mol
  broken: C-H in C=C(C)PC 409.4, Cl-H in Cl 431.1
  formed: C-Cl in C=C(C)PCCl 332.0, H-H in [H][H] 435.4